Calculated enthalpies of isomers of C4H7FO2Si (isolated molecules, 298.15 K, from a machine-learned potential, ±0.008 eV)

isomer: ΔH relative to the lowest isomer listed (eV)
O=C1OC[C@H]([SiH3])[C@@H]1F: 0.000
O=C1OC[C@H]([SiH3])[C@H]1F: 0.025